Wheel of single atoms of Cl and Na, Na13Cl13, computed

Start (Å):
Na 6.92 2.48 -0.09
Cl 5.63 4.70 -0.08
Na 3.76 6.49 -0.09
Cl 1.16 7.17 0.02
Na -1.29 7.11 -0.03
Cl -3.74 6.52 -0.05
Na -5.57 4.72 0.01
Cl -6.73 2.55 0.01
Na -7.43 -0.02 -0.01
Cl -6.89 -2.47 -0.01
Na -5.56 -4.66 -0.01
Cl -3.73 -6.46 -0.07
Na -1.16 -7.10 -0.07
Cl 1.10 -7.14 -0.11
Na 3.66 -6.45 -0.07
Cl 5.56 -4.68 -0.13
Na 6.80 -2.52 -0.04
Cl -4.93 -0.11 -0.05
Na -2.56 -0.00 0.05
Cl -0.05 0.00 0.06
Na 2.49 0.00 0.09
Cl 4.89 -0.04 -0.07
Na -0.02 -4.91 -0.10
Cl 0.06 -2.51 0.05
Na 0.03 2.54 -0.02
Cl 0.14 4.92 0.06

Relaxed: Na13Cl13
Energy released: 251 kcal/mol, ±2%

Relaxed positions (Å):
Na 3.81 1.97 -0.35
Cl 2.60 4.21 -0.50
Na 1.29 6.39 0.17
Cl -0.02 8.46 -0.40
Na -2.15 7.20 0.20
Cl -4.38 5.93 0.12
Na -3.12 3.92 0.91
Cl -2.17 1.53 0.10
Na -4.16 0.02 -0.80
Cl -6.29 -1.27 -0.34
Na -4.93 -3.38 -0.38
Cl -3.74 -5.66 0.22
Na -2.26 -7.66 -0.18
Cl 0.03 -6.62 -0.53
Na 2.04 -5.12 0.13
Cl 4.33 -3.92 -0.11
Na 6.30 -2.37 -0.40
Cl -2.60 -2.17 -1.07
Na -0.70 -0.74 0.06
Cl 1.57 0.56 -0.17
Na 2.98 -1.60 0.42
Cl 5.29 -0.13 0.15
Na -1.42 -4.33 -0.14
Cl 0.68 -2.98 0.85
Na 0.30 2.91 0.04
Cl -0.74 4.99 1.25